Calculated conformers of O=C(Cc1cnccn1)[C@@]12CCS[C@@H]1CCCC[C@H]2OC(F)(F)F (isolated molecules, atoms numbered as in the SMILES, hydrogens last, ±0.1 kcal/mol)

conformer	shape	relative energy (kcal/mol)
1	O1-C2-C3-C4 45°; C2-C3-C4-C5 -85°; O1-C2-C10-C11 -154°; C18-C19-O20-C21 -99°; C19-O20-C21-F22 176°	0.00
2	O1-C2-C3-C4 -5°; C2-C3-C4-C5 -74°; O1-C2-C10-C11 -159°; C18-C19-O20-C21 -100°; C19-O20-C21-F22 176°	0.73
3	O1-C2-C3-C4 -13°; C2-C3-C4-C5 -63°; O1-C2-C10-C11 9°; C18-C19-O20-C21 -102°; C19-O20-C21-F22 -63°	2.28
4	O1-C2-C3-C4 -31°; C2-C3-C4-C5 83°; O1-C2-C10-C11 -114°; C18-C19-O20-C21 -95°; C19-O20-C21-F22 179°	2.32
5	O1-C2-C3-C4 109°; C2-C3-C4-C5 130°; O1-C2-C10-C11 -107°; C18-C19-O20-C21 -98°; C19-O20-C21-F22 -66°	2.83